**Calculated conformers (gas phase, atoms numbered as in the SMILES, hydrogens last, ±0.1 kcal/mol)**

C[S@@](=O)[C@H]1O[C@@H]1C1CCC1

conformer: shape | ΔE (kcal/mol)
1: C1-S2-C4-O5 72°; O5-C6-C7-C8 65° | 0.00
2: C1-S2-C4-O5 72°; O5-C6-C7-C8 90° | 0.69
3: C1-S2-C4-O5 72°; O5-C6-C7-C8 -52° | 1.12
4: C1-S2-C4-O5 72°; O5-C6-C7-C8 72° | 1.12
5: C1-S2-C4-O5 72°; O5-C6-C7-C8 -175° | 1.25

O=N[C@@H](Br)CBr

1: O1-N2-C3-Br4 108°; N2-C3-C5-Br6 69° | 0.00
2: O1-N2-C3-Br4 -106°; N2-C3-C5-Br6 72° | 0.71
3: O1-N2-C3-Br4 4°; N2-C3-C5-Br6 -64° | 1.06
4: O1-N2-C3-Br4 114°; N2-C3-C5-Br6 177° | 1.90
5: O1-N2-C3-Br4 -113°; N2-C3-C5-Br6 171° | 2.07